# Electron affinities of radicals (computed, gas phase, 298.15 K, ±0.5 kcal/mol)

radical	anion	electron affinity (kcal/mol)
[NH]CNC(=O)OCC=O	[NH-]CNC(=O)OCC=O	38.9
NC[N]C(=O)OCC=O	NC[N-]C(=O)OCC=O	74.9
NCNC(=O)O[CH]C=O	NCNC(=O)O[CH-]C=O	56.9
O=C([CH]F)Nc1cccc(Br)c1	O=C([CH-]F)Nc1cccc(Br)c1	46.6
O=C(CF)[N]c1cccc(Br)c1	O=C(CF)[N-]c1cccc(Br)c1	76.4
[CH2]C(=O)OC(C=C)OC=N	C=CC(OC=N)OC([CH2-])=O	54.4